Calculated bond dissociation enthalpies (isolated molecules, 298.15 K, from a machine-learned potential, ±0.5 kcal/mol)

**O=C=C(CC(=O)O)C(=O)O**

{"bond": "C-C", "radicals_formed": "[CH2]C(=C=O)C(=O)O + O=[C]O", "bond_dissociation_enthalpy_kcal_per_mol": 83.2}
{"bond": "C-H", "radicals_formed": "O=C=C([CH]C(=O)O)C(=O)O + hydrogen atom ([H])", "bond_dissociation_enthalpy_kcal_per_mol": 91.6}
{"bond": "C-C", "radicals_formed": "O=C=[C]C(=O)O + [CH2]C(=O)O", "bond_dissociation_enthalpy_kcal_per_mol": 93.2}
{"bond": "C-C", "radicals_formed": "O=C=[C]CC(=O)O + O=[C]O", "bond_dissociation_enthalpy_kcal_per_mol": 98.6}
{"bond": "C-O", "radicals_formed": "O=[C]C(=C=O)CC(=O)O + hydroxyl radical ([OH])", "bond_dissociation_enthalpy_kcal_per_mol": 106.6}
{"bond": "C-O", "radicals_formed": "O=[C]CC(=C=O)C(=O)O + hydroxyl radical ([OH])", "bond_dissociation_enthalpy_kcal_per_mol": 109.3}
{"bond": "O-H", "radicals_formed": "[O]C(=O)C(=C=O)CC(=O)O + hydrogen atom ([H])", "bond_dissociation_enthalpy_kcal_per_mol": 109.9}
{"bond": "O-H", "radicals_formed": "[O]C(=O)CC(=C=O)C(=O)O + hydrogen atom ([H])", "bond_dissociation_enthalpy_kcal_per_mol": 110.1}

**COC(=O)C1=NOCC1**

{"bond": "C-H", "radicals_formed": "COC(=O)C1=NOC[CH]1 + hydrogen atom ([H])", "bond_dissociation_enthalpy_kcal_per_mol": 84.0}
{"bond": "C-O", "radicals_formed": "methyl radical ([CH3]) + [O]C(=O)C1=NOCC1", "bond_dissociation_enthalpy_kcal_per_mol": 89.4}
{"bond": "C-H", "radicals_formed": "COC(=O)C1=NO[CH]C1 + hydrogen atom ([H])", "bond_dissociation_enthalpy_kcal_per_mol": 93.8}
{"bond": "C-H", "radicals_formed": "[CH2]OC(=O)C1=NOCC1 + hydrogen atom ([H])", "bond_dissociation_enthalpy_kcal_per_mol": 99.4}
{"bond": "C-O", "radicals_formed": "methoxy radical (C[O]) + O=[C]C1=NOCC1", "bond_dissociation_enthalpy_kcal_per_mol": 99.9}
{"bond": "C-C", "radicals_formed": "CO[C]=O + [C]1=NOCC1", "bond_dissociation_enthalpy_kcal_per_mol": 105.5}

**N#Cc1ccc(C(F)(F)F)o1**

{"bond": "C-C", "radicals_formed": "N#Cc1cc[c]o1 + F[C](F)F", "bond_dissociation_enthalpy_kcal_per_mol": 113.9}
{"bond": "C-F", "radicals_formed": "N#Cc1ccc([C](F)F)o1 + fluorine atom ([F])", "bond_dissociation_enthalpy_kcal_per_mol": 116.4}
{"bond": "C-H", "radicals_formed": "N#Cc1[c]cc(C(F)(F)F)o1 + hydrogen atom ([H])", "bond_dissociation_enthalpy_kcal_per_mol": 121.7}
{"bond": "C-H", "radicals_formed": "N#Cc1c[c]c(C(F)(F)F)o1 + hydrogen atom ([H])", "bond_dissociation_enthalpy_kcal_per_mol": 122.0}
{"bond": "C-C", "radicals_formed": "[C]#N + FC(F)(F)c1cc[c]o1", "bond_dissociation_enthalpy_kcal_per_mol": 137.1}

**NC(=O)C1SC(O)CCOC1(N)S(=O)(=O)c1nnc(Br)[nH]1**

{"bond": "C-S", "radicals_formed": "N[C]1OCCC(O)SC1C(N)=O + O=[S](=O)c1nnc(Br)[nH]1", "bond_dissociation_enthalpy_kcal_per_mol": 68.8}
{"bond": "C-S", "radicals_formed": "NC(=O)C1SC(O)CCOC1(N)[S](=O)=O + Brc1nn[c][nH]1", "bond_dissociation_enthalpy_kcal_per_mol": 78.9}
{"bond": "C-C", "radicals_formed": "N[C]=O + NC1(S(=O)(=O)c2nnc(Br)[nH]2)[CH]SC(O)CCO1", "bond_dissociation_enthalpy_kcal_per_mol": 81.2}
{"bond": "C-Br", "radicals_formed": "NC(=O)C1SC(O)CCOC1(N)S(=O)(=O)c1nn[c][nH]1 + bromine atom ([Br])", "bond_dissociation_enthalpy_kcal_per_mol": 84.8}
{"bond": "C-O", "radicals_formed": "NC(=O)C1S[CH]CCOC1(N)S(=O)(=O)c1nnc(Br)[nH]1 + hydroxyl radical ([OH])", "bond_dissociation_enthalpy_kcal_per_mol": 88.4}
{"bond": "C-N", "radicals_formed": "NC(=O)C1SC(O)CCO[C]1S(=O)(=O)c1nnc(Br)[nH]1 + amino radical ([NH2])", "bond_dissociation_enthalpy_kcal_per_mol": 89.6}
{"bond": "C-H", "radicals_formed": "NC(=O)[C]1SC(O)CCOC1(N)S(=O)(=O)c1nnc(Br)[nH]1 + hydrogen atom ([H])", "bond_dissociation_enthalpy_kcal_per_mol": 89.9}
{"bond": "C-H", "radicals_formed": "NC(=O)C1S[C](O)CCOC1(N)S(=O)(=O)c1nnc(Br)[nH]1 + hydrogen atom ([H])", "bond_dissociation_enthalpy_kcal_per_mol": 93.6}
{"bond": "C-H", "radicals_formed": "NC(=O)C1SC(O)[CH]COC1(N)S(=O)(=O)c1nnc(Br)[nH]1 + hydrogen atom ([H])", "bond_dissociation_enthalpy_kcal_per_mol": 98.8}
{"bond": "C-H", "radicals_formed": "NC(=O)C1SC(O)C[CH]OC1(N)S(=O)(=O)c1nnc(Br)[nH]1 + hydrogen atom ([H])", "bond_dissociation_enthalpy_kcal_per_mol": 99.2}
{"bond": "C-N", "radicals_formed": "amino radical ([NH2]) + NC1(S(=O)(=O)c2nnc(Br)[nH]2)OCCC(O)SC1[C]=O", "bond_dissociation_enthalpy_kcal_per_mol": 103.5}
{"bond": "N-H", "radicals_formed": "NC(=O)C1SC(O)CCOC1(N)S(=O)(=O)C1=NN=C(Br)[N]1 + hydrogen atom ([H])", "bond_dissociation_enthalpy_kcal_per_mol": 103.9}
{"bond": "O-H", "radicals_formed": "NC(=O)C1SC([O])CCOC1(N)S(=O)(=O)c1nnc(Br)[nH]1 + hydrogen atom ([H])", "bond_dissociation_enthalpy_kcal_per_mol": 105.0}
{"bond": "N-H", "radicals_formed": "[NH]C1(S(=O)(=O)c2nnc(Br)[nH]2)OCCC(O)SC1C(N)=O + hydrogen atom ([H])", "bond_dissociation_enthalpy_kcal_per_mol": 108.1}
{"bond": "N-H", "radicals_formed": "[NH]C(=O)C1SC(O)CCOC1(N)S(=O)(=O)c1nnc(Br)[nH]1 + hydrogen atom ([H])", "bond_dissociation_enthalpy_kcal_per_mol": 114.6}